# Bond lengths and angles (calculated, gas phase, atoms numbered as in the SMILES, hydrogens last)

## FC(F)(F)O[C@@H]1CCCSC1

bond: length (Å)
- F1-C2: 1.341
- C2-F3: 1.340
- C2-F4: 1.321
- C2-O5: 1.333
- O5-C6: 1.453
- C6-C7: 1.515
- C7-C8: 1.526
- C8-C9: 1.521
- C9-S10: 1.806
- S10-C11: 1.803
- C11-C6: 1.516

angle: value (degrees)
- F1-C2-F3: 106.1
- F1-C2-F4: 108.2
- F1-C2-O5: 112.9
- F3-C2-F4: 108.1
- F3-C2-O5: 112.6
- F4-C2-O5: 108.7
- C2-O5-C6: 115.5
- O5-C6-C7: 106.3
- O5-C6-C11: 108.2
- C7-C6-C11: 112.9
- C6-C7-C8: 112.6
- C7-C8-C9: 112.3
- C8-C9-S10: 112.0
- C9-S10-C11: 97.5

## C=Cc1nccnc1NC(=O)[C@@H]1C[C@@H]2NCCC[C@@H]2S1

bond: length (Å)
- C1=C2: 1.335
- C2-C3: 1.466
- C3:N4: 1.338
- N4:C5: 1.329
- C5:C6: 1.388
- C6:N7: 1.332
- N7:C8: 1.328
- C8-N9: 1.408
- N9-C10: 1.370
- C10=O11: 1.213
- C10-C12: 1.531
- C12-C13: 1.541
- C13-C14: 1.520
- C14-N15: 1.454
- N15-C16: 1.459
- C16-C17: 1.523
- C17-C18: 1.523
- C18-C19: 1.526
- C19-S20: 1.831
- C8:C3: 1.407
- S20-C12: 1.824
- C19-C14: 1.537

angle: value (degrees)
- C1-C2-C3: 122.8
- C2-C3-N4: 118.4
- C2-C3-C8: 122.3
- N4-C3-C8: 119.2
- C3-N4-C5: 118.0
- N4-C5-C6: 121.9
- C5-C6-N7: 121.2
- C6-N7-C8: 116.7
- N7-C8-N9: 114.5
- N7-C8-C3: 122.8
- N9-C8-C3: 122.6
- C8-N9-C10: 122.9
- N9-C10-O11: 123.7
- N9-C10-C12: 116.3

## C=Cc1nccnc1NC(=O)[C@@H]1C[C@H]2NCCC[C@H]2S1

bond: length (Å)
- C1=C2: 1.335
- C2-C3: 1.467
- C3:N4: 1.337
- N4:C5: 1.329
- C5:C6: 1.388
- C6:N7: 1.332
- N7:C8: 1.326
- C8-N9: 1.409
- N9-C10: 1.382
- C10=O11: 1.210
- C10-C12: 1.521
- C12-C13: 1.531
- C13-C14: 1.517
- C14-N15: 1.456
- N15-C16: 1.461
- C16-C17: 1.524
- C17-C18: 1.524
- C18-C19: 1.526
- C19-S20: 1.825
- C8:C3: 1.408
- S20-C12: 1.839
- C19-C14: 1.535

angle: value (degrees)
- C1-C2-C3: 122.9
- C2-C3-N4: 118.2
- C2-C3-C8: 122.6
- N4-C3-C8: 119.1
- C3-N4-C5: 118.0
- N4-C5-C6: 121.8
- C5-C6-N7: 121.2
- C6-N7-C8: 116.8
- N7-C8-N9: 114.6
- N7-C8-C3: 122.7
- N9-C8-C3: 122.6
- C8-N9-C10: 122.5
- N9-C10-O11: 123.1
- N9-C10-C12: 113.2